## Conformers (calculated, isolated molecules, atoms numbered as in the SMILES, hydrogens last, ±0.4 kJ/mol)

### O=C(Cl)[C@@]1(Oc2nc[nH]n2)c2n[nH]nc2[C@@H](C(F)F)N[C@H]1F

{"conformer": "1", "shape": "O1-C2-C4-O5 -142°; C2-C4-O5-C6 59°; C4-O5-C6-N7 165°; C15-C16-C17-F18 -70°", "energy_above_the_lowest_kj_per_mol": 0.0}
{"conformer": "2", "shape": "O1-C2-C4-O5 145°; C2-C4-O5-C6 -55°; C4-O5-C6-N7 -3°; C15-C16-C17-F18 -70°", "energy_above_the_lowest_kj_per_mol": 8.0}
{"conformer": "3", "shape": "O1-C2-C4-O5 166°; C2-C4-O5-C6 162°; C4-O5-C6-N7 26°; C15-C16-C17-F18 -63°; hydrogen bond N20-H···O1 2.22 Å", "energy_above_the_lowest_kj_per_mol": 20.0}
{"conformer": "4", "shape": "O1-C2-C4-O5 -178°; C2-C4-O5-C6 171°; C4-O5-C6-N7 -170°; C15-C16-C17-F18 -171°", "energy_above_the_lowest_kj_per_mol": 20.4}
{"conformer": "5", "shape": "O1-C2-C4-O5 4°; C2-C4-O5-C6 165°; C4-O5-C6-N7 24°; C15-C16-C17-F18 -62°", "energy_above_the_lowest_kj_per_mol": 22.5}

### O=C(Cl)[C@@]1(Oc2nc[nH]n2)c2n[nH]nc2[C@H](C(F)F)N[C@@H]1F

{"conformer": "1", "shape": "O1-C2-C4-O5 45°; C2-C4-O5-C6 59°; C4-O5-C6-N7 168°; C15-C16-C17-F18 71°", "energy_above_the_lowest_kj_per_mol": 0.0}
{"conformer": "2", "shape": "O1-C2-C4-O5 -144°; C2-C4-O5-C6 59°; C4-O5-C6-N7 -20°; C15-C16-C17-F18 -180°", "energy_above_the_lowest_kj_per_mol": 2.8}
{"conformer": "3", "shape": "O1-C2-C4-O5 145°; C2-C4-O5-C6 -60°; C4-O5-C6-N7 6°; C15-C16-C17-F18 -178°", "energy_above_the_lowest_kj_per_mol": 5.4}
{"conformer": "4", "shape": "O1-C2-C4-O5 148°; C2-C4-O5-C6 -58°; C4-O5-C6-N7 179°; C15-C16-C17-F18 57°", "energy_above_the_lowest_kj_per_mol": 6.8}
{"conformer": "5", "shape": "O1-C2-C4-O5 144°; C2-C4-O5-C6 -57°; C4-O5-C6-N7 179°; C15-C16-C17-F18 -36°", "energy_above_the_lowest_kj_per_mol": 13.8}

### O=C(Cl)[C@@]1(Oc2nc[nH]n2)c2n[nH]nc2[C@H](C(F)F)N[C@H]1F

{"conformer": "1", "shape": "O1-C2-C4-O5 38°; C2-C4-O5-C6 63°; C4-O5-C6-N7 -17°; C15-C16-C17-F18 70°", "energy_above_the_lowest_kj_per_mol": 0.0}
{"conformer": "2", "shape": "O1-C2-C4-O5 -146°; C2-C4-O5-C6 60°; C4-O5-C6-N7 165°; C15-C16-C17-F18 -69°", "energy_above_the_lowest_kj_per_mol": 3.7}
{"conformer": "3", "shape": "O1-C2-C4-O5 -146°; C2-C4-O5-C6 64°; C4-O5-C6-N7 -28°; C15-C16-C17-F18 -58°", "energy_above_the_lowest_kj_per_mol": 7.0}
{"conformer": "4", "shape": "O1-C2-C4-O5 34°; C2-C4-O5-C6 63°; C4-O5-C6-N7 167°; C15-C16-C17-F18 172°", "energy_above_the_lowest_kj_per_mol": 9.1}
{"conformer": "5", "shape": "O1-C2-C4-O5 35°; C2-C4-O5-C6 65°; C4-O5-C6-N7 -19°; C15-C16-C17-F18 -58°", "energy_above_the_lowest_kj_per_mol": 12.6}